## Computed electron affinities of radicals (gas phase, 298.15 K, from a machine-learned potential, ±2 kJ/mol)

radical: anion; electron affinity (kJ/mol)
CS[CH]S(=O)(=O)NCC1CC1: CS[CH-]S(=O)(=O)NCC1CC1; 220.5
CSCS(=O)(=O)[N]CC1CC1: CSCS(=O)(=O)[N-]CC1CC1; 300.2
[CH2]C(=O)ON1CCOC(C=C)C1: C=CC1CN(OC([CH2-])=O)CCO1; 186.7
NCc1ccccc1[S]: NCc1ccccc1[S-]; 250.6